Conformers (calculated, gas phase, atoms numbered as in the SMILES, hydrogens last, ±0.4 kJ/mol):

O=C[C@@]1(O)CCC[C@H]1[N+](=O)[O-]:

conformer,shape,ΔE (kJ/mol)
1,O1-C2-C3-O4 0°; C2-C3-O4-H13 -2°; C7-C8-N9-O10 -160°; hydrogen bond O4-H···O1 1.99 Å,0.0
2,O1-C2-C3-O4 150°; C2-C3-O4-H13 -69°; C7-C8-N9-O10 157°; hydrogen bond O4-H···O10 2.20 Å,3.8
3,O1-C2-C3-O4 0°; C2-C3-O4-H13 -3°; C7-C8-N9-O10 64°; hydrogen bond O4-H···O1 2.00 Å,3.8
4,O1-C2-C3-O4 -151°; C2-C3-O4-H13 63°; C7-C8-N9-O10 70°,18.3
5,O1-C2-C3-O4 -141°; C2-C3-O4-H13 -58°; C7-C8-N9-O10 21°,21.5

N#Cc1[nH]ccc1CCO:

conformer,shape,ΔE (kJ/mol)
1,C6-C7-C8-C9 85°; C7-C8-C9-O10 -61°; C8-C9-O10-H18 62°,0.0
2,C6-C7-C8-C9 91°; C7-C8-C9-O10 58°; C8-C9-O10-H18 59°,3.1
3,C6-C7-C8-C9 89°; C7-C8-C9-O10 -178°; C8-C9-O10-H18 -68°,4.0
4,C6-C7-C8-C9 92°; C7-C8-C9-O10 -176°; C8-C9-O10-H18 -174°,5.1
5,C6-C7-C8-C9 53°; C7-C8-C9-O10 -68°; C8-C9-O10-H18 -70°,5.5